**Conformers, computed (isolated molecules, atoms numbered as in the SMILES, hydrogens last, ±0.1 kcal/mol)**

CC[C@@]1([Si](C)(C)CC(C)C)CC[C@H](O)[C@@H]1B(O)OC:

conformer: shape | ΔE (kcal/mol)
- 1: C1-C2-C3-Si4 -83°; C2-C3-Si4-C5 56°; C3-Si4-C7-C8 -146°; Si4-C7-C8-C9 -70°; C12-C13-O14-H45 65°; hydrogen bond O17-H···O14 1.87 Å | 0.00
- 2: C1-C2-C3-Si4 64°; C2-C3-Si4-C5 -88°; C3-Si4-C7-C8 155°; Si4-C7-C8-C9 63°; C12-C13-O14-H45 -48° | 1.32
- 3: C1-C2-C3-Si4 -170°; C2-C3-Si4-C5 -51°; C3-Si4-C7-C8 -176°; Si4-C7-C8-C9 78°; C12-C13-O14-H45 164° | 6.03

CC[C@@]1([Si](C)(C)CC(C)C)CC[C@H](O)[C@H]1B(O)OC:

- 1: C1-C2-C3-Si4 -57°; C2-C3-Si4-C5 83°; C3-Si4-C7-C8 179°; Si4-C7-C8-C9 155°; C12-C13-O14-H45 74° | 0.00
- 2: C1-C2-C3-Si4 -64°; C2-C3-Si4-C5 -35°; C3-Si4-C7-C8 -168°; Si4-C7-C8-C9 -148°; C12-C13-O14-H45 74° | 0.10
- 3: C1-C2-C3-Si4 -62°; C2-C3-Si4-C5 -31°; C3-Si4-C7-C8 -159°; Si4-C7-C8-C9 174°; C12-C13-O14-H45 178° | 0.60
- 4: C1-C2-C3-Si4 -59°; C2-C3-Si4-C5 -156°; C3-Si4-C7-C8 -149°; Si4-C7-C8-C9 171°; C12-C13-O14-H45 72° | 0.96
- 5: C1-C2-C3-Si4 -63°; C2-C3-Si4-C5 61°; C3-Si4-C7-C8 -88°; Si4-C7-C8-C9 -76°; C12-C13-O14-H45 71° | 2.94

CC(=O)O[C@@H]1CC[C@@H](CO)[C@@H](C(C)=O)C1:

- 1: C1-C2-O4-C5 178°; C2-O4-C5-C6 -159°; C7-C8-C9-O10 39°; C8-C9-O10-H27 53°; C8-C11-C12-C13 171°; O4 on C5 equatorial; C9 on C8 equatorial; C12 on C11 axial; hydrogen bond O10-H···O14 1.85 Å | 0.00
- 2: C1-C2-O4-C5 179°; C2-O4-C5-C6 -83°; C7-C8-C9-O10 179°; C8-C9-O10-H27 -78°; C8-C11-C12-C13 101°; O4 on C5 equatorial; C9 on C8 equatorial; C12 on C11 axial; hydrogen bond O10-H···O14 2.04 Å | 1.99
- 3: C1-C2-O4-C5 180°; C2-O4-C5-C6 -81°; C7-C8-C9-O10 -58°; C8-C9-O10-H27 -178°; C8-C11-C12-C13 -70°; O4 on C5 axial; C9 on C8 axial; C12 on C11 equatorial | 2.35
- 4: C1-C2-O4-C5 -179°; C2-O4-C5-C6 -80°; C7-C8-C9-O10 72°; C8-C9-O10-H27 175°; C8-C11-C12-C13 165°; O4 on C5 axial; C9 on C8 axial; C12 on C11 equatorial | 3.87
- 5: C1-C2-O4-C5 179°; C2-O4-C5-C6 -81°; C7-C8-C9-O10 60°; C8-C9-O10-H27 -174°; C8-C11-C12-C13 -108°; O4 on C5 equatorial; C9 on C8 equatorial; C12 on C11 axial | 3.91